**Calculated geometry and vibrations of O=S(=O)(N[C@H]1CCOC1)c1nc(Sc2ccccc2)no1, C12H13N3O4S2 (gas phase, Å, at the energy minimum)**

Vibrational wavenumbers, cm⁻¹: 10, 18, 26, 38, 50, 53, 65, 105, 116, 152, 188, 209, 231, 265, 285, 293, 322, 360, 380, 410, 441, 454, 477, 492, 516, 536, 567, 622, 634, 681, 702, 703, 716, 745, 757, 765, 810, 859, 890, 916, 922, 940, 941, 950, 991, 992, 998, 1012, 1016, 1017, 1044, 1057, 1086, 1094, 1115, 1118, 1158, 1176, 1197, 1210, 1225, 1243, 1258, 1262, 1285, 1295, 1309, 1316, 1336, 1344, 1362, 1397, 1425, 1460, 1472, 1475, 1495, 1514, 1516, 1535, 1570, 1625, 1631, 3003, 3038, 3083, 3117, 3131, 3147, 3157, 3186, 3194, 3201, 3206, 3214, 3573
Zero-point energy: 6.912 eV
Entropy at 298.15 K (vibrations below 60 cm^-1 counted as 60): 599.5 J/(mol K)
Rotational constants (GHz): 0.330, 0.251, 0.158

34
O=S(=O)(N[C@H]1CCOC1)c1nc(Sc2ccccc2)no1
H 0.6668 1.5940 -3.6788
H 1.2828 -1.9777 0.1588
N -0.0910 -1.7321 1.7036
H 0.1762 -3.7720 -0.9455
S 1.5359 3.6113 0.6892
N 1.0101 1.0213 1.5052
C 0.2046 -2.0037 0.2917
C 0.2295 1.9772 -2.7676
C -1.8146 -2.9298 -0.6415
H -0.1817 -1.0801 -1.6183
C -0.8960 2.9824 -0.4257
H 2.1286 2.4595 -1.8725
C 1.0539 2.4625 -1.7581
C -1.1520 1.9908 -2.6072
H -2.7868 2.5013 -1.3114
O 2.1714 -2.2290 2.5153
C 1.5646 0.2506 2.3824
C 1.8001 2.1482 1.6055
N 2.7698 2.0643 2.4783
O 2.6042 0.7705 3.0170
H -0.4419 -4.0426 0.6851
C -0.4137 -3.3380 -0.1406
H -0.5298 -0.0009 -0.2396
H -1.7910 1.6119 -3.3920
C -0.5575 -1.0279 -0.5900
C -1.7138 2.4928 -1.4377
O 0.4294 -1.3250 4.0569
H -1.9551 -3.2084 -1.6879
H -2.6236 -3.3549 -0.0537
H -0.9962 -1.3313 1.9086
H -1.3205 3.3727 0.4881
O -1.8919 -1.5073 -0.5101
S 1.0417 -1.4106 2.7795
C 0.4874 2.9598 -0.5868